Enthalpies of isomers (calculated, isolated molecules, 298.15 K, from a machine-learned potential, ±0.9 kJ/mol)

**C10H16F2S**

| isomer | relative enthalpy (kJ/mol) |
| --- | --- |
| CC[C@H]1C[C@]2(C(F)F)SCCC[C@H]12 | 0 |
| CC[C@H]1C[C@@]2(C(F)F)SCCC[C@@H]12 | 14 |
| CC[C@H]1C[C@@]2(C(F)F)SCCC[C@H]12 | 47 |
| CC[C@H]1C[C@]2(C(F)F)SCCC[C@@H]12 | 70 |

**C6H15N2O2PS**

| isomer | relative enthalpy (kJ/mol) |
| --- | --- |
| CP(C)[C@H](N)C(=O)NC[S@](C)=O | 0 |
| CP(C)[C@H](N)C(=O)NC[S@@](C)=O | 5 |